## Acidities, computed (isolated molecules, 298.15 K, ±0.5 kcal/mol)

### OCc1nc(-c2ccccc2)cs1

ion formed: atom | deprotonation enthalpy (kcal/mol)
[O-]Cc1nc(-c2ccccc2)cs1: O | 359.1

### OCc1nc(Br)cs1

[O-]Cc1nc(Br)cs1: O | 355.0

### OCc1nc(C(F)(F)F)cs1

[O-]Cc1nc(C(F)(F)F)cs1: O | 353.1

### OCc1nc(O)cs1

[O-]c1csc(CO)n1: O | 341.5
[O-]Cc1nc(O)cs1: O | 359.7

### OCc1nc(S)cs1

OCc1nc([S-])cs1: S | 333.9
[O-]Cc1nc(S)cs1: O | 357.9

### OCc1nccs1

[O-]Cc1nccs1: O | 362.5

### Oc1csc(-c2ccccc2)n1

[O-]c1csc(-c2ccccc2)n1: O | 343.8

### Oc1csc(C(F)(F)F)n1

[O-]c1csc(C(F)(F)F)n1: O | 337.4